## Dissociation curves, computed (gas phase, molecules kept rigid in the shapes that they have in contact, zero with the same shapes far apart, ±0.004 eV)

### FN1CC1 and N-methylacetamide (CNC(C)=O), N···C

{"distance_angstrom": 2.61, "energy_ev": -0.151}
{"distance_angstrom": 2.81, "energy_ev": -0.271}
{"distance_angstrom": 3.01, "energy_ev": -0.299}
{"distance_angstrom": 3.21, "energy_ev": -0.283}
{"distance_angstrom": 3.41, "energy_ev": -0.251}
{"distance_angstrom": 3.71, "energy_ev": -0.199}
{"distance_angstrom": 4.01, "energy_ev": -0.154}
{"distance_angstrom": 4.51, "energy_ev": -0.101}
{"distance_angstrom": 5.01, "energy_ev": -0.068}
{"distance_angstrom": 6.01, "energy_ev": -0.034}
{"distance_angstrom": 7.01, "energy_ev": -0.020}
{"distance_angstrom": 9.01, "energy_ev": -0.009}

### COCN1CC1 and OC=O, N···H

{"distance_angstrom": 1.31, "energy_ev": -0.186}
{"distance_angstrom": 1.51, "energy_ev": -0.581}
{"distance_angstrom": 1.71, "energy_ev": -0.665}
{"distance_angstrom": 1.91, "energy_ev": -0.622}
{"distance_angstrom": 2.11, "energy_ev": -0.536}
{"distance_angstrom": 2.41, "energy_ev": -0.402}
{"distance_angstrom": 2.71, "energy_ev": -0.292}
{"distance_angstrom": 3.21, "energy_ev": -0.172}
{"distance_angstrom": 3.71, "energy_ev": -0.105}
{"distance_angstrom": 4.71, "energy_ev": -0.045}
{"distance_angstrom": 5.71, "energy_ev": -0.022}
{"distance_angstrom": 7.71, "energy_ev": -0.007}

### FC(F)(F)C[SiH3] and ammonia (N), Si···N

{"distance_angstrom": 2.94, "energy_ev": -0.124}
{"distance_angstrom": 3.14, "energy_ev": -0.176}
{"distance_angstrom": 3.34, "energy_ev": -0.189}
{"distance_angstrom": 3.54, "energy_ev": -0.181}
{"distance_angstrom": 3.74, "energy_ev": -0.163}
{"distance_angstrom": 4.04, "energy_ev": -0.132}
{"distance_angstrom": 4.34, "energy_ev": -0.103}
{"distance_angstrom": 4.84, "energy_ev": -0.066}
{"distance_angstrom": 5.34, "energy_ev": -0.043}
{"distance_angstrom": 6.34, "energy_ev": -0.020}
{"distance_angstrom": 7.34, "energy_ev": -0.010}
{"distance_angstrom": 9.34, "energy_ev": -0.004}

### S=CBr and ammonia (N), Br···N

{"distance_angstrom": 3.40, "energy_ev": -0.123}
{"distance_angstrom": 3.60, "energy_ev": -0.180}
{"distance_angstrom": 3.80, "energy_ev": -0.194}
{"distance_angstrom": 4.00, "energy_ev": -0.185}
{"distance_angstrom": 4.20, "energy_ev": -0.166}
{"distance_angstrom": 4.50, "energy_ev": -0.132}
{"distance_angstrom": 4.80, "energy_ev": -0.101}
{"distance_angstrom": 5.30, "energy_ev": -0.064}
{"distance_angstrom": 5.80, "energy_ev": -0.040}
{"distance_angstrom": 6.80, "energy_ev": -0.018}
{"distance_angstrom": 7.80, "energy_ev": -0.009}
{"distance_angstrom": 9.80, "energy_ev": -0.003}

### acetone (CC(C)=O) and nitrogen (N#N), C···N

{"distance_angstrom": 2.82, "energy_ev": -0.021}
{"distance_angstrom": 3.02, "energy_ev": -0.051}
{"distance_angstrom": 3.22, "energy_ev": -0.058}
{"distance_angstrom": 3.42, "energy_ev": -0.054}
{"distance_angstrom": 3.62, "energy_ev": -0.046}
{"distance_angstrom": 3.92, "energy_ev": -0.035}
{"distance_angstrom": 4.22, "energy_ev": -0.025}
{"distance_angstrom": 4.72, "energy_ev": -0.015}
{"distance_angstrom": 5.22, "energy_ev": -0.009}
{"distance_angstrom": 6.22, "energy_ev": -0.004}
{"distance_angstrom": 7.22, "energy_ev": -0.002}
{"distance_angstrom": 9.22, "energy_ev": -0.001}

### CP(C)C(Cl)Cl and formamide (NC=O), P···H

{"distance_angstrom": 2.23, "energy_ev": -0.229}
{"distance_angstrom": 2.43, "energy_ev": -0.347}
{"distance_angstrom": 2.63, "energy_ev": -0.375}
{"distance_angstrom": 2.83, "energy_ev": -0.358}
{"distance_angstrom": 3.03, "energy_ev": -0.321}
{"distance_angstrom": 3.33, "energy_ev": -0.256}
{"distance_angstrom": 3.63, "energy_ev": -0.197}
{"distance_angstrom": 4.13, "energy_ev": -0.124}
{"distance_angstrom": 4.63, "energy_ev": -0.079}
{"distance_angstrom": 5.63, "energy_ev": -0.034}
{"distance_angstrom": 6.63, "energy_ev": -0.015}
{"distance_angstrom": 8.63, "energy_ev": -0.005}